Isomers, computed (gas phase, 298.15 K, ±1.9 kJ/mol):

C11H13NO2

isomer: ΔH relative to the lowest isomer listed (kJ/mol)
CC(=O)CN(C=O)Cc1ccccc1: 0
O=CCN(C=O)CCc1ccccc1: 31
C=CCN(C=O)COc1ccccc1: 95
O=CN(Cc1ccccc1)C[C@H]1CO1: 119
C=C(C)C[C@H](N=O)Oc1ccccc1: 307
C=CC[C@H](N=O)c1ccc(OC)cc1: 326

C14H21N2O4P

C#Cc1noc([C@H](O[C@@]2(CO)CC[C@H](C)OC2)P(C)C)n1: 0
C#Cc1noc([C@H](O[C@]2(CO)CC[C@@H](C)OC2)P(C)C)n1: 8
C#Cc1noc([C@H](O[C@@]2(CO)CC[C@@H](C)OC2)P(C)C)n1: 13
C#Cc1noc([C@H](O[C@]2(CO)CC[C@H](C)OC2)P(C)C)n1: 19